**Bond dissociation enthalpies, computed (gas phase, 298.15 K, some bonds left out, machine-learned potential, ±0.5 kcal/mol)**

CC(C)(C)CCCCF

{"bond": "C-C", "radicals_formed": "C[C](C)C + [CH2]CCCF", "bond_dissociation_enthalpy_kcal_per_mol": 85.8}
{"bond": "C-C", "radicals_formed": "[CH3] + C[C](C)CCCCF", "bond_dissociation_enthalpy_kcal_per_mol": 86.9}
{"bond": "C-C", "radicals_formed": "[CH2]C(C)(C)C + [CH2]CCF", "bond_dissociation_enthalpy_kcal_per_mol": 88.9}
{"bond": "C-C", "radicals_formed": "[CH2]CC(C)(C)C + [CH2]CF", "bond_dissociation_enthalpy_kcal_per_mol": 89.5}
{"bond": "C-C", "radicals_formed": "[CH2]CCC(C)(C)C + [CH2]F", "bond_dissociation_enthalpy_kcal_per_mol": 92.1}
{"bond": "C-H", "radicals_formed": "CC(C)(C)C[CH]CCF + [H]", "bond_dissociation_enthalpy_kcal_per_mol": 98.7}
{"bond": "C-H", "radicals_formed": "CC(C)(C)[CH]CCCF + [H]", "bond_dissociation_enthalpy_kcal_per_mol": 99.5}
{"bond": "C-H", "radicals_formed": "CC(C)(C)CCC[CH]F + [H]", "bond_dissociation_enthalpy_kcal_per_mol": 99.5}
{"bond": "C-H", "radicals_formed": "CC(C)(C)CC[CH]CF + [H]", "bond_dissociation_enthalpy_kcal_per_mol": 100.1}
{"bond": "C-H", "radicals_formed": "[CH2]C(C)(C)CCCCF + [H]", "bond_dissociation_enthalpy_kcal_per_mol": 102.1}
{"bond": "C-F", "radicals_formed": "[CH2]CCCC(C)(C)C + [F]", "bond_dissociation_enthalpy_kcal_per_mol": 113.2}

CC(C)(C)CCCO[N+](=O)[O-]

{"bond": "N-O", "radicals_formed": "CC(C)(C)CCC[O] + O=[N+][O-]", "bond_dissociation_enthalpy_kcal_per_mol": 41.7}
{"bond": "C-O", "radicals_formed": "[CH2]CCC(C)(C)C + [O][N+](=O)[O-]", "bond_dissociation_enthalpy_kcal_per_mol": 83.8}
{"bond": "C-C", "radicals_formed": "C[C](C)C + [CH2]CCO[N+](=O)[O-]", "bond_dissociation_enthalpy_kcal_per_mol": 86.4}
{"bond": "C-C", "radicals_formed": "[CH3] + C[C](C)CCCO[N+](=O)[O-]", "bond_dissociation_enthalpy_kcal_per_mol": 86.6}
{"bond": "C-C", "radicals_formed": "[CH2]CC(C)(C)C + [CH2]O[N+](=O)[O-]", "bond_dissociation_enthalpy_kcal_per_mol": 89.9}
{"bond": "C-C", "radicals_formed": "[CH2]C(C)(C)C + [CH2]CO[N+](=O)[O-]", "bond_dissociation_enthalpy_kcal_per_mol": 90.1}
{"bond": "C-H", "radicals_formed": "CC(C)(C)C[CH]CO[N+](=O)[O-] + [H]", "bond_dissociation_enthalpy_kcal_per_mol": 98.9}
{"bond": "C-H", "radicals_formed": "CC(C)(C)[CH]CCO[N+](=O)[O-] + [H]", "bond_dissociation_enthalpy_kcal_per_mol": 99.6}
{"bond": "C-H", "radicals_formed": "[CH2]C(C)(C)CCCO[N+](=O)[O-] + [H]", "bond_dissociation_enthalpy_kcal_per_mol": 101.9}

CC(C)CCCC(=O)N=[N+]=[N-]

{"bond": "C-N", "radicals_formed": "CC(C)CCC[C]=O + [N]=[N+]=[N-]", "bond_dissociation_enthalpy_kcal_per_mol": 78.5}
{"bond": "C-C", "radicals_formed": "[CH2]CC(C)C + [CH2]C(=O)N=[N+]=[N-]", "bond_dissociation_enthalpy_kcal_per_mol": 85.1}
{"bond": "C-C", "radicals_formed": "C[CH]C + [CH2]CCC(=O)N=[N+]=[N-]", "bond_dissociation_enthalpy_kcal_per_mol": 87.7}
{"bond": "C-C", "radicals_formed": "[CH3] + C[CH]CCCC(=O)N=[N+]=[N-]", "bond_dissociation_enthalpy_kcal_per_mol": 88.1}
{"bond": "C-C", "radicals_formed": "[CH2]C(C)C + [CH2]CC(=O)N=[N+]=[N-]", "bond_dissociation_enthalpy_kcal_per_mol": 89.1}
{"bond": "C-C", "radicals_formed": "[CH2]CCC(C)C + [N-]=[N+]=N[C]=O", "bond_dissociation_enthalpy_kcal_per_mol": 90.6}
{"bond": "C-H", "radicals_formed": "CC(C)CC[CH]C(=O)N=[N+]=[N-] + [H]", "bond_dissociation_enthalpy_kcal_per_mol": 92.5}
{"bond": "C-H", "radicals_formed": "C[C](C)CCCC(=O)N=[N+]=[N-] + [H]", "bond_dissociation_enthalpy_kcal_per_mol": 96.8}
{"bond": "C-H", "radicals_formed": "CC(C)[CH]CCC(=O)N=[N+]=[N-] + [H]", "bond_dissociation_enthalpy_kcal_per_mol": 99.4}
{"bond": "C-H", "radicals_formed": "CC(C)C[CH]CC(=O)N=[N+]=[N-] + [H]", "bond_dissociation_enthalpy_kcal_per_mol": 99.6}
{"bond": "C-H", "radicals_formed": "[CH2]C(C)CCCC(=O)N=[N+]=[N-] + [H]", "bond_dissociation_enthalpy_kcal_per_mol": 101.8}

CC(C)CCCC(=O)O

{"bond": "C-C", "radicals_formed": "[CH2]CC(C)C + [CH2]C(=O)O", "bond_dissociation_enthalpy_kcal_per_mol": 86.0}
{"bond": "C-C", "radicals_formed": "C[CH]C + [CH2]CCC(=O)O", "bond_dissociation_enthalpy_kcal_per_mol": 87.4}
{"bond": "C-C", "radicals_formed": "[CH3] + C[CH]CCCC(=O)O", "bond_dissociation_enthalpy_kcal_per_mol": 88.3}
{"bond": "C-C", "radicals_formed": "[CH2]C(C)C + [CH2]CC(=O)O", "bond_dissociation_enthalpy_kcal_per_mol": 89.1}
{"bond": "C-C", "radicals_formed": "[CH2]CCC(C)C + O=[C]O", "bond_dissociation_enthalpy_kcal_per_mol": 93.3}
{"bond": "C-H", "radicals_formed": "CC(C)CC[CH]C(=O)O + [H]", "bond_dissociation_enthalpy_kcal_per_mol": 93.5}
{"bond": "C-H", "radicals_formed": "C[C](C)CCCC(=O)O + [H]", "bond_dissociation_enthalpy_kcal_per_mol": 96.8}
{"bond": "C-H", "radicals_formed": "CC(C)C[CH]CC(=O)O + [H]", "bond_dissociation_enthalpy_kcal_per_mol": 98.9}
{"bond": "C-H", "radicals_formed": "CC(C)[CH]CCC(=O)O + [H]", "bond_dissociation_enthalpy_kcal_per_mol": 99.2}
{"bond": "C-H", "radicals_formed": "[CH2]C(C)CCCC(=O)O + [H]", "bond_dissociation_enthalpy_kcal_per_mol": 101.8}
{"bond": "C-O", "radicals_formed": "CC(C)CCC[C]=O + [OH]", "bond_dissociation_enthalpy_kcal_per_mol": 109.4}
{"bond": "O-H", "radicals_formed": "CC(C)CCCC([O])=O + [H]", "bond_dissociation_enthalpy_kcal_per_mol": 109.4}

CC(C)CCCC(C)(C)C

{"bond": "C-C", "radicals_formed": "[CH2]CCC(C)C + C[C](C)C", "bond_dissociation_enthalpy_kcal_per_mol": 85.8}
{"bond": "C-C", "radicals_formed": "C[C](C)CCCC(C)C + [CH3]", "bond_dissociation_enthalpy_kcal_per_mol": 86.8}
{"bond": "C-C", "radicals_formed": "C[CH]C + [CH2]CCC(C)(C)C", "bond_dissociation_enthalpy_kcal_per_mol": 87.3}
{"bond": "C-C", "radicals_formed": "[CH3] + C[CH]CCCC(C)(C)C", "bond_dissociation_enthalpy_kcal_per_mol": 88.0}
{"bond": "C-C", "radicals_formed": "[CH2]C(C)C + [CH2]CC(C)(C)C", "bond_dissociation_enthalpy_kcal_per_mol": 88.1}
{"bond": "C-C", "radicals_formed": "[CH2]CC(C)C + [CH2]C(C)(C)C", "bond_dissociation_enthalpy_kcal_per_mol": 88.6}
{"bond": "C-H", "radicals_formed": "C[C](C)CCCC(C)(C)C + [H]", "bond_dissociation_enthalpy_kcal_per_mol": 96.7}
{"bond": "C-H", "radicals_formed": "CC(C)C[CH]CC(C)(C)C + [H]", "bond_dissociation_enthalpy_kcal_per_mol": 98.0}
{"bond": "C-H", "radicals_formed": "CC(C)[CH]CCC(C)(C)C + [H]", "bond_dissociation_enthalpy_kcal_per_mol": 99.1}
{"bond": "C-H", "radicals_formed": "CC(C)CC[CH]C(C)(C)C + [H]", "bond_dissociation_enthalpy_kcal_per_mol": 99.4}
{"bond": "C-H", "radicals_formed": "[CH2]C(C)CCCC(C)(C)C + [H]", "bond_dissociation_enthalpy_kcal_per_mol": 101.7}
{"bond": "C-H", "radicals_formed": "[CH2]C(C)(C)CCCC(C)C + [H]", "bond_dissociation_enthalpy_kcal_per_mol": 102.2}

CC(C)CCCC(C)C

{"bond": "C-C", "radicals_formed": "C[CH]C + [CH2]CCC(C)C", "bond_dissociation_enthalpy_kcal_per_mol": 87.1}
{"bond": "C-C", "radicals_formed": "[CH3] + C[CH]CCCC(C)C", "bond_dissociation_enthalpy_kcal_per_mol": 88.0}
{"bond": "C-C", "radicals_formed": "[CH2]C(C)C + [CH2]CC(C)C", "bond_dissociation_enthalpy_kcal_per_mol": 88.5}
{"bond": "C-H", "radicals_formed": "C[C](C)CCCC(C)C + [H]", "bond_dissociation_enthalpy_kcal_per_mol": 96.7}
{"bond": "C-H", "radicals_formed": "CC(C)C[CH]CC(C)C + [H]", "bond_dissociation_enthalpy_kcal_per_mol": 98.0}
{"bond": "C-H", "radicals_formed": "CC(C)[CH]CCC(C)C + [H]", "bond_dissociation_enthalpy_kcal_per_mol": 99.5}
{"bond": "C-H", "radicals_formed": "[CH2]C(C)CCCC(C)C + [H]", "bond_dissociation_enthalpy_kcal_per_mol": 101.7}